Proton affinities of Nc1ccc(COC(=O)C=CCl)cc1 (calculated, gas phase, 298.15 K, ±0.03 eV):

| ion formed | atom | proton affinity (eV) |
| --- | --- | --- |
| [NH3+]c1ccc(COC(=O)C=CCl)cc1 | N | 9.086 |
| Nc1ccc(COC(=[OH+])C=CCl)cc1 | O | 8.970 |